## Isomers, calculated (isolated molecules, 298.15 K)

### C8H7N5O4 (±0.7 kcal/mol)

isomer: ΔH relative to the lowest isomer listed (kcal/mol)
N#Cn1nc(CN)c(O)c1C#COC[N+](=O)[O-]: 150.3
COc1c(/C(=N\O)C(N)=O)cnc2nonc12: 88.2
CO/N=C/c1c(C(=O)c2nnc[nH]2)noc1O: 80.1
O=C(Oc1nncnc1CCO)c1cnon1: 78.4
O=C[C@](Oc1ncc[nH]1)(C(=O)O)n1ccnn1: 28.9
N#Cc1cnncc1O[C@H](NC(=O)O)C(N)=O: 0.0

### C14H14O (±0.2 kcal/mol)

C/C(=C/c1ccc(C)cc1)c1ccco1: 2.1
C/C(=C\c1ccc(C)cc1)c1ccco1: 0.0

### C8H13BrO2 (±0.2 kcal/mol)

COC(=O)[C@H]1CCCC[C@H]1Br: 0.4
COC(=O)[C@H]1CCCC[C@@H]1Br: 0.0

### C7H12OS (±0.19 kcal/mol)

CO[C@H]1C=CCC[C@H]1S: 0.5
CO[C@H]1C=CCC[C@@H]1S: 0.0

### C20H30 (±0.9 kcal/mol)

c1ccc(CCC[C@]23CCCCC[C@@H]2CCCC3)cc1: 4.2
C[C@H]1[C@H]2CCCC[C@@H]2CCC[C@H]1[C@H](C)c1ccccc1: 0.0

### C12H12O4 (±0.3 kcal/mol)

O=C(/C=C\[C@H](O)[C@@H]1CO1)Oc1ccccc1: 1.3
O=C(/C=C\[C@H](O)[C@H]1CO1)Oc1ccccc1: 0.7
O=C(/C=C/[C@H](O)[C@@H]1CO1)Oc1ccccc1: 0.7
O=C(/C=C/[C@H](O)[C@H]1CO1)Oc1ccccc1: 0.0

### C13H19NO2S2 (±0.3 kcal/mol)

C=CCC(=O)CC(=O)[C@H]1N[C@@H]2CCSC[C@H]2CS1: 6.2
C=CCC(=O)CC(=O)[C@H]1N[C@@H]2CCSC[C@@H]2CS1: 5.3
C=CCC(=O)CC(=O)[C@H]1N[C@H]2CCSC[C@H]2CS1: 3.8
C=CCC(=O)CC(=O)[C@H]1N[C@H]2CCSC[C@@H]2CS1: 0.0

### C8H6N2O3S (±0.6 kcal/mol)

COC(=O)[C@H](C#N)C(=O)c1cscn1: 36.0
O=C1CC(=O)N(c2cccs2)C(=O)N1: 0.0